# Enthalpies of isomers of C14H15ClO2, calculated (gas phase, 298.15 K, ±0.012 eV)

isomer: ΔH relative to the lowest isomer listed (eV)
C=C[C@@H](C[C@@H](C=C)C(=O)O)c1ccc(Cl)cc1: 0.000
C=C[C@H](C[C@@H](C=C)c1ccc(Cl)cc1)C(=O)O: 0.012